# Enthalpies of isomers, computed (gas phase, 298.15 K)

## C17H18F3N3O (±1 kcal/mol)

{"isomer": "CN(C)[C@H]1c2cccnc2[C@@H]1CNc1cccc(OC(F)(F)F)c1", "relative_enthalpy_kcal_per_mol": 35.8}
{"isomer": "Cc1cnc(COC(F)(F)F)cc1Cc1cnnc2c1CCCC2", "relative_enthalpy_kcal_per_mol": 10.0}
{"isomer": "C[C@H](c1ccccn1)c1ccc(OC(F)(F)F)c2c1NCCCN2", "relative_enthalpy_kcal_per_mol": 0.0}

## C11H23ClN2O2 (±0.3 kcal/mol)

{"isomer": "CN[C@]1(Cl)CCC[C@H](C)[C@@H]([C@@](C)(O)CO)N1", "relative_enthalpy_kcal_per_mol": 2.4}
{"isomer": "CN[C@]1(Cl)CCC[C@H](C)[C@@H]([C@](C)(O)CO)N1", "relative_enthalpy_kcal_per_mol": 1.0}
{"isomer": "CN[C@]1(Cl)CCC[C@@H](C)[C@H]([C@](C)(O)CO)N1", "relative_enthalpy_kcal_per_mol": 0.8}
{"isomer": "CN[C@]1(Cl)CCC[C@H](C)[C@H]([C@](C)(O)CO)N1", "relative_enthalpy_kcal_per_mol": 0.0}

## C7H4BrNOS (±0.5 kcal/mol)

{"isomer": "Brc1cc(-c2cccs2)no1", "relative_enthalpy_kcal_per_mol": 1.4}
{"isomer": "Brc1cc(-c2cccs2)on1", "relative_enthalpy_kcal_per_mol": 0.0}

## C15H27N3OSi (±0.3 kcal/mol)

{"isomer": "CN(CNO)[C@H]1C[C@@H]([Si](C)(C)C)CNc2ccccc21", "relative_enthalpy_kcal_per_mol": 1.0}
{"isomer": "CN(CNO)[C@H]1C[C@H]([Si](C)(C)C)CNc2ccccc21", "relative_enthalpy_kcal_per_mol": 0.0}

## C11H16N4S (±0.3 kcal/mol)

{"isomer": "c1nnnc2c1[C@H](C[C@H]1CN1)CCSCC2", "relative_enthalpy_kcal_per_mol": 1.7}
{"isomer": "c1nnnc2c1[C@H](C[C@@H]1CN1)CCSCC2", "relative_enthalpy_kcal_per_mol": 0.0}

## C8H10N4O4 (±0.7 kcal/mol)

{"isomer": "O=[N+]([O-])[C@H]1C[C@@H]1COCOc1cnncn1", "relative_enthalpy_kcal_per_mol": 85.2}
{"isomer": "COC(=O)N(C(C)=O)c1[nH]ncc1/C=N/O", "relative_enthalpy_kcal_per_mol": 1.0}
{"isomer": "O=CN1CCCc2c1n[nH]c2OC(=O)NO", "relative_enthalpy_kcal_per_mol": 0.0}

## C10H13NSi (±0.5 kcal/mol)

{"isomer": "Nc1ccc([C@H]2[C@@H]3[C@@H]([SiH3])[C@H]23)cc1", "relative_enthalpy_kcal_per_mol": 36.7}
{"isomer": "CC#CC[SiH2]c1ccc(N)cc1", "relative_enthalpy_kcal_per_mol": 14.2}
{"isomer": "C#Cc1ncccc1[Si](C)(C)C", "relative_enthalpy_kcal_per_mol": 1.5}
{"isomer": "[SiH3]/N=C/C=C/Cc1ccccc1", "relative_enthalpy_kcal_per_mol": 0.0}

## C8H13NO2Si (±0.2 kcal/mol)

{"isomer": "O[C@@H](Cc1ccncc1)[C@H](O)[SiH3]", "relative_enthalpy_kcal_per_mol": 0.8}
{"isomer": "O[C@H]([SiH3])[C@H](O)Cc1ccncc1", "relative_enthalpy_kcal_per_mol": 0.0}